## Conformers, calculated (gas phase, atoms numbered as in the SMILES, hydrogens last, ±0.004 eV)

### Fc1ccc([SiH2]CS)cc1

{"conformer": "1", "shape": "C4-C5-Si6-C7 85°; C5-Si6-C7-S8 58°; Si6-C7-S8-H17 -52°", "energy_above_the_lowest_ev": 0.000}
{"conformer": "2", "shape": "C4-C5-Si6-C7 -98°; C5-Si6-C7-S8 -68°; Si6-C7-S8-H17 -56°", "energy_above_the_lowest_ev": 0.024}
{"conformer": "3", "shape": "C4-C5-Si6-C7 -92°; C5-Si6-C7-S8 177°; Si6-C7-S8-H17 -49°", "energy_above_the_lowest_ev": 0.030}
{"conformer": "4", "shape": "C4-C5-Si6-C7 96°; C5-Si6-C7-S8 67°; Si6-C7-S8-H17 -175°", "energy_above_the_lowest_ev": 0.054}
{"conformer": "5", "shape": "C4-C5-Si6-C7 -89°; C5-Si6-C7-S8 -179°; Si6-C7-S8-H17 -179°", "energy_above_the_lowest_ev": 0.063}

### CC(=O)N1C[C@H](OCCNCC#N)[C@](N)(NO)S[C@]1(F)Br

{"conformer": "1", "shape": "C1-C2-N4-C5 179°; C5-C6-O7-C8 104°; C6-O7-C8-C9 -62°; O7-C8-C9-N10 -57°; C8-C9-N10-C11 180°", "energy_above_the_lowest_ev": 0.000}
{"conformer": "2", "shape": "C1-C2-N4-C5 162°; C5-C6-O7-C8 159°; C6-O7-C8-C9 179°; O7-C8-C9-N10 -59°; C8-C9-N10-C11 -92°; hydrogen bond O17-H···N15 2.15 Å", "energy_above_the_lowest_ev": 0.119}
{"conformer": "3", "shape": "C1-C2-N4-C5 164°; C5-C6-O7-C8 86°; C6-O7-C8-C9 66°; O7-C8-C9-N10 44°; C8-C9-N10-C11 52°; hydrogen bond N15-H···O17 2.14 Å", "energy_above_the_lowest_ev": 0.141}
{"conformer": "4", "shape": "C1-C2-N4-C5 170°; C5-C6-O7-C8 68°; C6-O7-C8-C9 174°; O7-C8-C9-N10 54°; C8-C9-N10-C11 61°", "energy_above_the_lowest_ev": 0.180}
{"conformer": "5", "shape": "C1-C2-N4-C5 169°; C5-C6-O7-C8 -42°; C6-O7-C8-C9 -158°; O7-C8-C9-N10 178°; C8-C9-N10-C11 -73°", "energy_above_the_lowest_ev": 0.199}